## Conformers, computed (isolated molecules, atoms numbered as in the SMILES, hydrogens last, ±0.004 eV)

### O=S(=O)(c1cc(C(F)(F)F)[nH]n1)[C@@H]1CN[C@@H]2[C@H]1C[C@@H]1N[C@H]21

conformer: shape, ΔE (eV)
1: O1-S2-C4-C5 136°; C5-C6-C7-F8 -38°; O1-S2-C13-C14 -66°, 0.000
2: O1-S2-C4-C5 134°; C5-C6-C7-F8 -80°; O1-S2-C13-C14 -68°, 0.001
3: O1-S2-C4-C5 134°; C5-C6-C7-F8 54°; O1-S2-C13-C14 47°, 0.003
4: O1-S2-C4-C5 143°; C5-C6-C7-F8 93°; O1-S2-C13-C14 170°, 0.015
5: O1-S2-C4-C5 138°; C5-C6-C7-F8 180°; O1-S2-C13-C14 171°, 0.021

### O=S(=O)(c1cc(C(F)(F)F)[nH]n1)[C@@H]1CN[C@H]2[C@@H]1C[C@@H]1N[C@H]21

1: O1-S2-C4-C5 129°; C5-C6-C7-F8 -152°; O1-S2-C13-C14 -74°, 0.000
2: O1-S2-C4-C5 125°; C5-C6-C7-F8 -98°; O1-S2-C13-C14 -74°, 0.000
3: O1-S2-C4-C5 -1°; C5-C6-C7-F8 62°; O1-S2-C13-C14 170°, 0.020
4: O1-S2-C4-C5 -10°; C5-C6-C7-F8 -105°; O1-S2-C13-C14 169°, 0.025
5: O1-S2-C4-C5 128°; C5-C6-C7-F8 -149°; O1-S2-C13-C14 37°, 0.072

### O=S(=O)(c1cc(C(F)(F)F)[nH]n1)[C@@H]1CN[C@H]2[C@H]1C[C@@H]1N[C@H]21

1: O1-S2-C4-C5 -7°; C5-C6-C7-F8 -95°; O1-S2-C13-C14 64°, 0.000
2: O1-S2-C4-C5 -121°; C5-C6-C7-F8 176°; O1-S2-C13-C14 -176°, 0.018
3: O1-S2-C4-C5 139°; C5-C6-C7-F8 41°; O1-S2-C13-C14 171°, 0.021
4: O1-S2-C4-C5 -2°; C5-C6-C7-F8 74°; O1-S2-C13-C14 180°, 0.033